# Conformers (computed, isolated molecules, atoms numbered as in the SMILES, hydrogens last, ±0.4 kJ/mol)

## CCO[C@]1(C(C)(C)C)NC[C@H](NN)CS1

{"conformer": "1", "shape": "C1-C2-O3-C4 -158°; C2-O3-C4-C5 -69°; O3-C4-C5-C6 -160°; C10-C11-N12-N13 72°; C11-N12-N13-H35 30°; O3 on C4 axial; C5 on C4 equatorial; N12 on C11 equatorial", "relative_energy_kj_per_mol": 0.00}
{"conformer": "2", "shape": "C1-C2-O3-C4 177°; C2-O3-C4-C5 165°; O3-C4-C5-C6 171°; C10-C11-N12-N13 176°; C11-N12-N13-H35 93°", "relative_energy_kj_per_mol": 3.44}
{"conformer": "3", "shape": "C1-C2-O3-C4 157°; C2-O3-C4-C5 -91°; O3-C4-C5-C6 -175°; C10-C11-N12-N13 73°; C11-N12-N13-H35 30°; O3 on C4 axial; C5 on C4 equatorial; N12 on C11 equatorial", "relative_energy_kj_per_mol": 5.64}
{"conformer": "4", "shape": "C1-C2-O3-C4 -141°; C2-O3-C4-C5 88°; O3-C4-C5-C6 57°; C10-C11-N12-N13 72°; C11-N12-N13-H35 87°; O3 on C4 axial; C5 on C4 equatorial; N12 on C11 equatorial", "relative_energy_kj_per_mol": 7.38}
{"conformer": "5", "shape": "C1-C2-O3-C4 150°; C2-O3-C4-C5 74°; O3-C4-C5-C6 45°; C10-C11-N12-N13 -55°; C11-N12-N13-H35 94°; O3 on C4 axial; C5 on C4 equatorial; N12 on C11 equatorial", "relative_energy_kj_per_mol": 11.59}

## CCO[C@]1(C(C)(C)CF)[C@H]2SCC[C@@H]2[C@H]1C(F)(F)Cl

{"conformer": "1", "shape": "C1-C2-O3-C4 173°; C2-O3-C4-C5 159°; O3-C4-C5-C6 -176°; C4-C5-C8-F9 -175°; C14-C15-C16-F17 172°", "relative_energy_kj_per_mol": 0.00}
{"conformer": "2", "shape": "C1-C2-O3-C4 120°; C2-O3-C4-C5 98°; O3-C4-C5-C6 60°; C4-C5-C8-F9 -59°; C14-C15-C16-F17 51°", "relative_energy_kj_per_mol": 1.50}
{"conformer": "3", "shape": "C1-C2-O3-C4 163°; C2-O3-C4-C5 -100°; O3-C4-C5-C6 63°; C4-C5-C8-F9 179°; C14-C15-C16-F17 53°", "relative_energy_kj_per_mol": 2.92}
{"conformer": "4", "shape": "C1-C2-O3-C4 -170°; C2-O3-C4-C5 -164°; O3-C4-C5-C6 62°; C4-C5-C8-F9 178°; C14-C15-C16-F17 173°", "relative_energy_kj_per_mol": 3.48}
{"conformer": "5", "shape": "C1-C2-O3-C4 -162°; C2-O3-C4-C5 104°; O3-C4-C5-C6 180°; C4-C5-C8-F9 74°; C14-C15-C16-F17 172°", "relative_energy_kj_per_mol": 6.01}

## CCO[C@]1(C(C)(C)CF)[C@@H]2SCC[C@@H]2[C@@H]1C(F)(F)Cl

{"conformer": "1", "shape": "C1-C2-O3-C4 156°; C2-O3-C4-C5 61°; O3-C4-C5-C6 41°; C4-C5-C8-F9 52°; C14-C15-C16-F17 -52°", "relative_energy_kj_per_mol": 0.00}
{"conformer": "2", "shape": "C1-C2-O3-C4 146°; C2-O3-C4-C5 65°; O3-C4-C5-C6 176°; C4-C5-C8-F9 -54°; C14-C15-C16-F17 -51°", "relative_energy_kj_per_mol": 0.20}
{"conformer": "3", "shape": "C1-C2-O3-C4 -130°; C2-O3-C4-C5 76°; O3-C4-C5-C6 -67°; C4-C5-C8-F9 -173°; C14-C15-C16-F17 64°", "relative_energy_kj_per_mol": 11.19}
{"conformer": "4", "shape": "C1-C2-O3-C4 -158°; C2-O3-C4-C5 -61°; O3-C4-C5-C6 78°; C4-C5-C8-F9 -173°; C14-C15-C16-F17 180°", "relative_energy_kj_per_mol": 14.62}
{"conformer": "5", "shape": "C1-C2-O3-C4 -160°; C2-O3-C4-C5 -60°; O3-C4-C5-C6 -43°; C4-C5-C8-F9 -172°; C14-C15-C16-F17 180°", "relative_energy_kj_per_mol": 19.53}

## CCO[C@]1(C(C)=O)CC[C@H](CC(=O)[C@H]2CCCCN2)C1

{"conformer": "1", "shape": "C1-C2-O3-C4 -166°; C2-O3-C4-C5 72°; O3-C4-C5-C6 35°; C9-C10-C11-C12 174°; C10-C11-C12-O13 -10°; C12 on C14 axial", "relative_energy_kj_per_mol": 0.00}
{"conformer": "2", "shape": "C1-C2-O3-C4 173°; C2-O3-C4-C5 -68°; O3-C4-C5-C6 -41°; C9-C10-C11-C12 176°; C10-C11-C12-O13 -1°; C12 on C14 axial", "relative_energy_kj_per_mol": 6.90}
{"conformer": "3", "shape": "C1-C2-O3-C4 175°; C2-O3-C4-C5 -69°; O3-C4-C5-C6 -42°; C9-C10-C11-C12 151°; C10-C11-C12-O13 -102°; C12 on C14 equatorial", "relative_energy_kj_per_mol": 8.77}
{"conformer": "4", "shape": "C1-C2-O3-C4 74°; C2-O3-C4-C5 -78°; O3-C4-C5-C6 -47°; C9-C10-C11-C12 -176°; C10-C11-C12-O13 127°; C12 on C14 equatorial", "relative_energy_kj_per_mol": 9.47}
{"conformer": "5", "shape": "C1-C2-O3-C4 120°; C2-O3-C4-C5 65°; O3-C4-C5-C6 37°; C9-C10-C11-C12 176°; C10-C11-C12-O13 -13°; C12 on C14 equatorial", "relative_energy_kj_per_mol": 10.18}

## CCO[C@]1(C(C)=O)CC[C@H](CC(=O)[C@@H]2CCCCN2)C1

{"conformer": "1", "shape": "C1-C2-O3-C4 174°; C2-O3-C4-C5 -69°; O3-C4-C5-C6 -41°; C9-C10-C11-C12 63°; C10-C11-C12-O13 -85°; C12 on C14 equatorial", "relative_energy_kj_per_mol": 0.00}
{"conformer": "2", "shape": "C1-C2-O3-C4 175°; C2-O3-C4-C5 171°; O3-C4-C5-C6 -25°; C9-C10-C11-C12 -64°; C10-C11-C12-O13 8°; C12 on C14 equatorial", "relative_energy_kj_per_mol": 5.05}
{"conformer": "3", "shape": "C1-C2-O3-C4 -134°; C2-O3-C4-C5 -60°; O3-C4-C5-C6 177°; C9-C10-C11-C12 175°; C10-C11-C12-O13 5°; C12 on C14 equatorial", "relative_energy_kj_per_mol": 6.71}
{"conformer": "4", "shape": "C1-C2-O3-C4 70°; C2-O3-C4-C5 -81°; O3-C4-C5-C6 -45°; C9-C10-C11-C12 -180°; C10-C11-C12-O13 -14°; C12 on C14 equatorial", "relative_energy_kj_per_mol": 12.09}
{"conformer": "5", "shape": "C1-C2-O3-C4 -70°; C2-O3-C4-C5 80°; O3-C4-C5-C6 45°; C9-C10-C11-C12 58°; C10-C11-C12-O13 -106°; C12 on C14 equatorial", "relative_energy_kj_per_mol": 16.49}

## CCO[C@]1(C(C)=O)CC[C@@H](CC(=O)[C@@H]2CCCCN2)C1

{"conformer": "1", "shape": "C1-C2-O3-C4 -172°; C2-O3-C4-C5 69°; O3-C4-C5-C6 40°; C9-C10-C11-C12 -68°; C10-C11-C12-O13 -14°; C12 on C14 equatorial", "relative_energy_kj_per_mol": 0.00}
{"conformer": "2", "shape": "C1-C2-O3-C4 -163°; C2-O3-C4-C5 76°; O3-C4-C5-C6 26°; C9-C10-C11-C12 -66°; C10-C11-C12-O13 -13°; C12 on C14 equatorial", "relative_energy_kj_per_mol": 2.03}
{"conformer": "3", "shape": "C1-C2-O3-C4 -171°; C2-O3-C4-C5 68°; O3-C4-C5-C6 41°; C9-C10-C11-C12 180°; C10-C11-C12-O13 -110°; C12 on C14 equatorial", "relative_energy_kj_per_mol": 4.19}
{"conformer": "4", "shape": "C1-C2-O3-C4 -113°; C2-O3-C4-C5 -66°; O3-C4-C5-C6 -37°; C9-C10-C11-C12 -68°; C10-C11-C12-O13 -17°; C12 on C14 equatorial", "relative_energy_kj_per_mol": 5.45}
{"conformer": "5", "shape": "C1-C2-O3-C4 -101°; C2-O3-C4-C5 -60°; O3-C4-C5-C6 -47°; C9-C10-C11-C12 -66°; C10-C11-C12-O13 1°; C12 on C14 equatorial", "relative_energy_kj_per_mol": 8.70}